Calculated positions (pm) and forces (nN, ±0.014), distorted molecules. Atoms in the order of the SMILES, hydrogens last

C#CCCSSCCOC:

Energy above the relaxed shape: 24 zJ

C1: at (-277.2, -268.0, -66.0); force (-0.028, -0.023, 0.015)
C2: at (-184.4, -212.8, -119.7); force (0.067, 0.051, -0.025)
C3: at (-73.5, -141.1, -182.5); force (-0.043, -0.032, -0.107)
C4: at (-81.4, 8.2, -152.4); force (0.070, -0.924, -5.730)
S5: at (55.8, 102.4, -225.0); force (-0.005, 0.033, -0.050)
S6: at (218.8, 26.0, -131.3); force (0.014, -0.008, 0.000)
C7: at (238.6, 132.9, 14.2); force (0.007, -0.012, 0.048)
C8: at (118.1, 141.2, 104.8); force (0.003, -0.008, -0.026)
O9: at (83.5, 12.4, 149.1); force (-0.030, 0.005, 0.005)
C10: at (-27.3, 15.7, 236.3); force (0.020, 0.001, -0.021)
H11: at (-358.2, -318.4, -19.5); force (-0.010, 0.000, 0.002)
H12: at (21.1, -179.9, -144.5); force (-0.006, 0.006, 0.008)
H13: at (-75.0, -157.3, -290.3); force (0.010, -0.022, 0.011)
H14: at (-171.1, 52.0, -196.6); force (0.020, -0.031, -0.088)
H15: at (-83.8, 23.1, -53.6); force (-0.075, 0.966, 5.981)
H16: at (266.4, 232.9, -18.7); force (-0.003, 0.007, -0.010)
H17: at (323.0, 88.9, 67.6); force (-0.013, 0.007, -0.007)
H18: at (142.4, 205.7, 190.3); force (-0.001, 0.001, -0.004)
H19: at (34.2, 187.6, 51.4); force (0.001, -0.005, 0.001)
H20: at (-49.3, -86.7, 264.7); force (-0.001, -0.013, 0.001)
H21: at (-115.1, 58.9, 187.1); force (-0.005, 0.004, -0.007)
H22: at (-5.3, 74.5, 325.9); force (0.003, -0.001, 0.002)

CC(=O)NC[C@@H](O)[C@@H](O)C(N)=O:

Energy above the relaxed shape: 863 zJ

C1: at (141.5, 286.4, -120.8); force (-7.726, 6.718, 0.755)
C2: at (13.4, 214.9, -73.6); force (1.927, -9.291, 0.968)
O3: at (-34.6, 220.2, 45.5); force (1.532, 1.634, -5.625)
N4: at (-13.3, 98.4, -155.5); force (-11.054, 7.904, 15.643)
C5: at (-121.2, 5.0, -116.4); force (2.079, -2.073, -7.407)
C6: at (-71.7, -122.5, -46.4); force (3.911, 6.841, -2.056)
O7: at (23.0, -167.2, -142.8); force (3.181, -7.375, 3.900)
C8: at (-8.3, -77.3, 91.4); force (4.325, -7.970, -7.855)
O9: at (-100.9, -16.5, 160.3); force (-0.887, 9.065, 2.175)
C10: at (34.7, -219.2, 148.0); force (-12.767, 21.928, 13.488)
N11: at (-4.0, -213.7, 278.9); force (6.939, -13.629, -0.498)
O12: at (90.1, -296.0, 95.0); force (11.991, -17.817, -11.654)
H13: at (186.0, 271.8, -218.5); force (-0.746, -0.574, 0.079)
H14: at (83.9, 399.0, -113.6); force (3.634, -3.676, -0.956)
H15: at (207.1, 286.9, -40.1); force (2.066, -0.127, 1.903)
H16: at (40.5, 74.9, -219.5); force (9.897, -3.635, -11.667)
H17: at (-167.9, -29.9, -220.6); force (1.424, 0.867, 3.407)
H18: at (-192.8, 63.3, -74.1); force (-3.273, 1.890, 2.915)
H19: at (-157.4, -178.0, -41.2); force (-3.067, -3.494, 1.196)
H20: at (71.6, -258.4, -94.4); force (-3.170, 6.277, -3.080)
H21: at (89.6, -28.9, 57.0); force (-1.972, 0.088, 1.501)
H22: at (-80.0, 86.8, 130.8); force (-2.051, -4.247, 1.576)
H23: at (-51.8, -150.5, 321.9); force (-5.637, 8.161, 3.606)
H24: at (16.7, -298.0, 340.9); force (-0.557, 2.537, -2.314)

CC(=O)C[C@@H]1C(=O)N[C@H]1c1ccc(C)cc1:

Energy above the relaxed shape: 406 zJ

C1: at (454.4, 10.4, -110.9); force (-3.992, 5.304, 5.481)
C2: at (295.7, 4.6, -83.1); force (3.903, 1.778, -8.678)
O3: at (250.9, -19.0, 20.5); force (-2.737, -1.600, 7.048)
C4: at (199.9, 38.8, -206.7); force (9.563, 0.996, 1.183)
C5: at (66.7, 14.5, -179.3); force (-7.855, -7.382, 1.524)
C6: at (-33.5, 60.0, -286.4); force (1.334, -1.391, -9.119)
O7: at (-44.2, 46.5, -413.4); force (0.368, 0.534, 7.357)
N8: at (-94.1, 138.7, -199.1); force (-2.407, 1.559, 0.049)
C9: at (-19.3, 105.6, -86.8); force (2.028, -4.058, 4.128)
C10: at (-87.7, 36.2, 34.1); force (-1.262, 1.782, -4.689)
C11: at (-205.6, -28.7, 3.7); force (-3.593, -3.139, -0.365)
C12: at (-286.3, -95.6, 100.0); force (7.040, 3.014, 6.438)
C13: at (-237.6, -92.0, 242.2); force (2.923, 4.276, -6.578)
C14: at (-313.5, -154.3, 352.4); force (2.426, 1.640, 0.476)
C15: at (-113.8, -10.9, 261.6); force (-5.086, -4.080, 1.489)
C16: at (-44.9, 51.7, 163.2); force (2.851, 0.555, -0.242)
H17: at (502.9, 12.0, -7.6); force (-0.681, -0.678, -2.662)
H18: at (474.3, 106.8, -160.4); force (0.030, -0.564, 0.220)
H19: at (477.4, -64.4, -174.6); force (1.774, -4.095, -2.735)
H20: at (224.4, 142.1, -220.8); force (-0.247, 1.771, -0.258)
H21: at (244.9, -4.8, -295.5); force (-0.698, -0.838, -0.268)
H22: at (50.6, -100.7, -147.7); force (0.379, 3.934, -1.242)
H23: at (-160.7, 210.5, -206.7); force (-1.617, 1.056, -0.748)
H24: at (41.3, 177.7, -43.7); force (1.712, 3.260, 0.724)
H25: at (-243.1, -42.2, -100.8); force (1.139, 0.838, 1.359)
H26: at (-370.8, -151.6, 84.9); force (-3.044, -1.676, -1.546)
H27: at (-378.5, -81.4, 397.2); force (-1.024, 0.081, 0.229)
H28: at (-361.2, -237.7, 311.9); force (-1.981, -2.108, -0.310)
H29: at (-243.6, -185.5, 428.4); force (0.164, -0.439, 0.590)
H30: at (-74.9, -10.8, 360.1); force (0.420, 0.256, 1.450)
H31: at (53.5, 100.7, 184.7); force (-1.831, -0.590, -0.305)